Calculated conformers (isolated molecules, atoms numbered as in the SMILES, hydrogens last, machine-learned potential, ±0.4 kJ/mol)

C[S@](=O)[C@@H](O)C(=O)CCC(=O)O:

| conformer | shape | energy above the lowest (kJ/mol) |
| --- | --- | --- |
| 1 | C1-S2-C4-O5 161°; S2-C4-O5-H17 -44°; S2-C4-C6-O7 98°; C4-C6-C8-C9 156°; C6-C8-C9-C10 -62°; hydrogen bond O5-H···O3 2.14 Å | 0.00 |
| 2 | C1-S2-C4-O5 -70°; S2-C4-O5-H17 115°; S2-C4-C6-O7 -111°; C4-C6-C8-C9 177°; C6-C8-C9-C10 61°; hydrogen bond O5-H···O7 1.98 Å | 3.05 |
| 3 | C1-S2-C4-O5 76°; S2-C4-O5-H17 29°; S2-C4-C6-O7 79°; C4-C6-C8-C9 176°; C6-C8-C9-C10 178°; hydrogen bond O5-H···O3 1.92 Å | 5.99 |
| 4 | C1-S2-C4-O5 77°; S2-C4-O5-H17 27°; S2-C4-C6-O7 78°; C4-C6-C8-C9 178°; C6-C8-C9-C10 62°; hydrogen bond O5-H···O3 1.89 Å | 8.27 |

C[S@](=O)[C@H](O)C(=O)CCF:

| conformer | shape | energy above the lowest (kJ/mol) |
| --- | --- | --- |
| 1 | C1-S2-C4-O5 -61°; S2-C4-O5-H15 -111°; S2-C4-C6-O7 113°; C4-C6-C8-C9 -42°; C6-C8-C9-F10 -53°; hydrogen bond O5-H···O7 1.95 Å | 0.00 |
| 2 | C1-S2-C4-O5 -62°; S2-C4-O5-H15 -111°; S2-C4-C6-O7 111°; C4-C6-C8-C9 -103°; C6-C8-C9-F10 62°; hydrogen bond O5-H···O7 1.98 Å | 2.61 |
| 3 | C1-S2-C4-O5 -63°; S2-C4-O5-H15 -105°; S2-C4-C6-O7 106°; C4-C6-C8-C9 173°; C6-C8-C9-F10 178°; hydrogen bond O5-H···O7 1.99 Å | 3.58 |
| 4 | C1-S2-C4-O5 76°; S2-C4-O5-H15 31°; S2-C4-C6-O7 -48°; C4-C6-C8-C9 -76°; C6-C8-C9-F10 -59°; hydrogen bond O5-H···O3 1.92 Å | 7.35 |

C[S@](=O)[C@@H](O)C(=O)CCF:

| conformer | shape | energy above the lowest (kJ/mol) |
| --- | --- | --- |
| 1 | C1-S2-C4-O5 -76°; S2-C4-O5-H15 116°; S2-C4-C6-O7 -112°; C4-C6-C8-C9 -160°; C6-C8-C9-F10 68°; hydrogen bond O5-H···O7 1.98 Å | 0.00 |
| 2 | C1-S2-C4-O5 -69°; S2-C4-O5-H15 113°; S2-C4-C6-O7 -108°; C4-C6-C8-C9 -176°; C6-C8-C9-F10 -178°; hydrogen bond O5-H···O7 1.99 Å | 4.29 |
| 3 | C1-S2-C4-O5 -70°; S2-C4-O5-H15 116°; S2-C4-C6-O7 -111°; C4-C6-C8-C9 96°; C6-C8-C9-F10 -62°; hydrogen bond O5-H···O7 1.99 Å | 4.83 |
| 4 | C1-S2-C4-O5 77°; S2-C4-O5-H15 27°; S2-C4-C6-O7 80°; C4-C6-C8-C9 177°; C6-C8-C9-F10 179°; hydrogen bond O5-H···O3 1.90 Å | 6.03 |
| 5 | C1-S2-C4-O5 150°; S2-C4-O5-H15 -37°; S2-C4-C6-O7 76°; C4-C6-C8-C9 177°; C6-C8-C9-F10 -179°; hydrogen bond O5-H···O3 2.03 Å | 7.21 |

C[S@](=O)[C@H](O)C(=O)COc1ccccc1:

| conformer | shape | energy above the lowest (kJ/mol) |
| --- | --- | --- |
| 1 | C1-S2-C4-O5 -66°; S2-C4-O5-H20 -102°; S2-C4-C6-O7 102°; C4-C6-C8-O9 173°; C6-C8-O9-C10 -74°; hydrogen bond O5-H···O7 2.01 Å | 0.00 |
| 2 | C1-S2-C4-O5 -71°; S2-C4-O5-H20 -98°; S2-C4-C6-O7 100°; C4-C6-C8-O9 -37°; C6-C8-O9-C10 -69°; hydrogen bond O5-H···O7 2.05 Å | 2.26 |
| 3 | C1-S2-C4-O5 -71°; S2-C4-O5-H20 -101°; S2-C4-C6-O7 103°; C4-C6-C8-O9 -40°; C6-C8-O9-C10 172°; hydrogen bond O5-H···O7 2.04 Å | 4.09 |
| 4 | C1-S2-C4-O5 -59°; S2-C4-O5-H20 -112°; S2-C4-C6-O7 113°; C4-C6-C8-O9 -177°; C6-C8-O9-C10 -176°; hydrogen bond O5-H···O7 1.95 Å | 6.46 |

C[S@](=O)[C@@H](O)C(=O)COc1ccccc1:

| conformer | shape | energy above the lowest (kJ/mol) |
| --- | --- | --- |
| 1 | C1-S2-C4-O5 -63°; S2-C4-O5-H20 108°; S2-C4-C6-O7 -103°; C4-C6-C8-O9 -175°; C6-C8-O9-C10 74°; hydrogen bond O5-H···O7 2.01 Å | 0.00 |
| 2 | C1-S2-C4-O5 -63°; S2-C4-O5-H20 108°; S2-C4-C6-O7 -103°; C4-C6-C8-O9 -175°; C6-C8-O9-C10 75°; hydrogen bond O5-H···O7 2.02 Å | 0.07 |
| 3 | C1-S2-C4-O5 -60°; S2-C4-O5-H20 108°; S2-C4-C6-O7 -105°; C4-C6-C8-O9 36°; C6-C8-O9-C10 -170°; hydrogen bond O5-H···O7 2.03 Å | 5.87 |
| 4 | C1-S2-C4-O5 74°; S2-C4-O5-H20 28°; S2-C4-C6-O7 76°; C4-C6-C8-O9 171°; C6-C8-O9-C10 -73°; hydrogen bond O5-H···O3 1.93 Å | 6.32 |
| 5 | C1-S2-C4-O5 50°; S2-C4-O5-H20 97°; S2-C4-C6-O7 -114°; C4-C6-C8-O9 28°; C6-C8-O9-C10 -174°; hydrogen bond O5-H···O7 2.04 Å | 6.85 |

C[S@](=O)[C@H](O)C(=O)C[N+](=O)[O-]:

| conformer | shape | energy above the lowest (kJ/mol) |
| --- | --- | --- |
| 1 | C1-S2-C4-O5 -66°; S2-C4-O5-H16 -106°; S2-C4-C6-O7 107°; C4-C6-C8-N9 -77°; C6-C8-N9-O10 -173°; hydrogen bond O5-H···O7 2.03 Å | 0.00 |
| 2 | C1-S2-C4-O5 75°; S2-C4-O5-H16 29°; S2-C4-C6-O7 -42°; C4-C6-C8-N9 -72°; C6-C8-N9-O10 -32°; hydrogen bond O5-H···O3 1.94 Å | 4.53 |